## Isomers, computed (isolated molecules, 298.15 K)

### C11H13NO3 (±0.7 kcal/mol)

| isomer | enthalpy above the lowest of these (kcal/mol) |
| --- | --- |
| CC(=O)OCNc1cccc(C(C)=O)c1 | 0.0 |
| COc1ccc(CC(=O)CC(N)=O)cc1 | 6.6 |

### C6H5F3O2 (±0.2 kcal/mol)

| isomer | enthalpy above the lowest of these (kcal/mol) |
| --- | --- |
| C=C(/C=C/C=O)OC(F)(F)F | 0.0 |
| C=C(/C=C\C=O)OC(F)(F)F | 4.3 |

### C7H9ClS (±0.19 kcal/mol)

| isomer | enthalpy above the lowest of these (kcal/mol) |
| --- | --- |
| CS[C@H]1C=C[C@@H](Cl)C=C1 | 0.0 |
| CS[C@H]1C=C[C@H](Cl)C=C1 | 0.5 |